Distorted molecules, calculated positions (Å), displacements from the relaxed shape (Å), forces (kcal/mol/Å, ±0.2) and work on the way back, half of force times distance (kcal/mol). Atoms in the order of the SMILES, hydrogens last

## C=C(C)CC(S)=C=O

atom x y z dx dy dz Fx Fy Fz work
C1 -1.750 -0.977 -0.484 -0.012 0.084 0.023 -191.6 -106.7 -193.1 5.6
C2 -0.771 -0.678 0.138 -0.116 -0.028 -0.017 243.2 95.5 196.2 17.1
C3 -0.722 -0.068 1.668 -0.002 0.007 0.131 31.4 -11.6 -84.0 5.6
C4 0.669 -0.637 -0.328 -0.044 0.081 0.144 -6.5 -107.3 -54.3 8.1
C5 1.214 0.613 -0.723 -0.058 -0.046 0.023 92.7 101.2 32.0 4.6
S6 0.660 1.757 -1.980 0.067 0.030 -0.011 -27.4 -10.4 25.9 1.2
C7 2.333 1.166 -0.095 0.031 0.010 -0.005 -61.5 -24.1 -30.6 1.0
O8 3.280 1.646 0.369 0.059 0.062 -0.107 1.6 -2.3 0.1 0.0
H9 -2.714 -0.975 0.006 0.007 0.034 0.065 -6.7 -0.6 -10.9 0.4
H10 -1.667 -1.504 -1.689 -0.002 -0.039 -0.181 -8.0 42.3 86.2 8.6
H11 -0.060 -0.660 2.312 0.052 0.001 0.083 -15.4 3.8 -2.3 0.5
H12 -1.699 0.116 1.917 0.042 0.169 0.008 -53.4 -4.5 34.9 1.4
H13 -0.321 0.935 1.518 0.004 -0.007 -0.031 10.8 -2.0 4.4 0.0
H14 0.654 -1.192 -1.316 -0.011 0.077 0.096 -3.2 1.1 15.7 -0.8
H15 1.414 -1.303 0.237 0.017 -0.051 0.044 -28.5 29.6 -3.4 1.1
H16 -0.494 2.152 -1.296 -0.010 0.007 -0.011 22.4 -3.8 -16.8 0.0

Sum of the work: 54.4 kcal/mol. Energy above the relaxed shape: 56.9 kcal/mol

## C=CC/C=C\[C@H](C=O)CO

atom x y z dx dy dz Fx Fy Fz work
C1 -0.071 -2.041 2.109 0.017 0.017 -0.014 -13.2 -32.2 -12.6 0.3
C2 -0.014 -0.760 2.481 0.029 0.007 0.031 -68.5 -37.4 -75.7 2.3
C3 -0.899 0.246 1.840 0.041 -0.038 -0.020 -42.9 55.0 24.5 2.2
C4 -0.119 1.397 1.177 0.028 0.021 -0.015 -50.1 -91.6 -6.9 1.6
C5 0.205 1.379 -0.087 -0.075 0.014 -0.013 27.9 7.8 -13.7 0.9
C6 0.022 0.270 -1.034 -0.041 0.010 0.035 72.4 8.1 -16.9 1.7
C7 1.386 -0.491 -1.165 0.029 0.025 0.031 -70.4 7.6 114.4 -0.8
O8 1.991 -0.701 -2.123 0.030 -0.041 0.112 53.1 -8.4 -106.3 5.0
C9 -0.330 0.780 -2.365 0.063 -0.013 0.058 -125.4 -10.2 -34.8 4.9
O10 -0.688 -0.310 -3.322 -0.056 -0.070 0.031 115.3 7.1 7.4 3.4
H11 -0.805 -2.513 1.353 0.003 -0.082 -0.053 26.5 30.1 28.6 2.0
H12 0.584 -2.781 2.564 -0.002 -0.007 -0.005 -0.3 3.6 -0.5 0.0
H13 0.643 -0.401 3.142 -0.049 0.024 -0.028 57.6 22.9 57.5 1.9
H14 -1.674 -0.169 1.167 -0.047 0.016 0.011 18.5 -3.1 3.0 0.4
H15 -1.574 0.767 2.636 -0.027 0.040 -0.015 27.5 -20.6 -21.5 0.6
H16 0.106 2.195 1.733 -0.011 -0.035 -0.073 21.0 66.0 50.4 3.1
H17 0.836 2.190 -0.385 -0.028 -0.016 0.046 3.0 12.1 -14.9 0.5
H18 -0.639 -0.423 -0.634 0.040 0.024 0.055 -32.9 -31.0 8.6 0.8
H19 1.720 -0.922 -0.207 -0.022 0.024 0.050 1.8 2.6 8.3 -0.2
H20 0.366 1.471 -2.798 0.013 -0.028 0.001 8.7 6.8 -2.3 0.0
H21 -1.402 1.246 -2.265 -0.071 -0.085 0.035 50.6 -1.8 -3.6 1.8
H22 0.314 -0.586 -3.545 0.088 0.036 0.012 -80.2 6.3 7.2 3.4

Sum of the work: 35.7 kcal/mol. Energy above the relaxed shape: 35.7 kcal/mol

## O=C/C=C\[C@H]1C[C@@H]1Br

atom x y z dx dy dz Fx Fy Fz work
O1 1.461 -1.972 1.193 0.043 -0.018 0.010 -24.8 3.1 -4.7 0.6
C2 2.148 -0.990 1.048 -0.032 0.028 -0.014 55.8 -16.3 11.8 1.2
C3 1.820 0.342 0.488 -0.024 0.040 -0.012 63.4 -46.0 35.1 1.9
C4 0.695 0.667 -0.034 0.044 -0.001 -0.034 -91.6 32.1 -21.1 1.7
C5 -0.530 -0.149 -0.095 0.029 0.001 0.008 -28.6 29.9 -36.0 0.5
C6 -1.927 0.525 0.029 -0.021 -0.011 -0.061 67.7 94.7 -4.6 1.1
C7 -1.463 0.183 -1.325 0.013 0.059 -0.058 -18.9 -94.2 116.6 6.3
Br8 -2.333 -1.251 -2.098 -0.003 0.097 0.024 -12.7 -25.9 -20.3 1.5
H9 3.252 -1.167 1.359 0.023 -0.047 -0.030 -26.3 20.7 -9.9 0.6
H10 2.621 1.033 0.504 -0.029 0.009 0.001 15.3 12.1 0.7 0.2
H11 0.579 1.708 -0.375 0.020 0.024 -0.002 -0.3 -12.2 -1.5 0.1
H12 -0.551 -1.172 0.201 -0.060 0.000 -0.029 9.1 -9.2 1.6 0.3
H13 -1.895 1.667 0.273 0.015 0.073 -0.039 -4.8 -52.1 -7.1 1.8
H14 -2.623 -0.029 0.535 0.047 0.020 -0.042 -39.1 -27.3 18.9 1.6
H15 -1.210 0.860 -1.966 -0.022 -0.019 0.016 35.9 90.5 -79.5 1.9

Sum of the work: 21.3 kcal/mol. Energy above the relaxed shape: 20.5 kcal/mol